# Isomers, calculated (isolated molecules, 298.15 K)

## C16H21NO (±0.3 kcal/mol)

isomer: ΔH relative to the lowest isomer listed (kcal/mol)
C(=C/[C@H]1CCOCN1)/c1cccc2c1CCCC2: 2.0
C(=C\[C@H]1CCOCN1)/c1cccc2c1CCCC2: 0.0

## C20H25N3O (±0.3 kcal/mol)

c1ccc(NCN([C@H]2CCOC2)[C@@H]2CCc3ncccc3C2)cc1: 1.5
c1ccc(NCN([C@H]2CCOC2)[C@H]2CCc3ncccc3C2)cc1: 0.0

## C12H11NO (±0.6 kcal/mol)

C(=C\c1ccncc1)/Cc1ccco1: 32.5
C=C(/C=C/c1ccc(C#N)cc1)CO: 31.5
C=Cc1ccc2ccc(OC)cc2n1: 17.6
Cc1ccc(-c2ncccc2O)cc1: 0.0

## C11H13NO (±0.2 kcal/mol)

CCC(=O)/N=C\c1ccc(C)cc1: 3.2
CCC(=O)/N=C/c1ccc(C)cc1: 0.0

## C3H3NO2 (±0.16 kcal/mol)

N#CC/C=[O+]/[O-]: 5.8
N#CC/C=[O+]\[O-]: 0.0

## C8H11NO4 (±0.2 kcal/mol)

COC(=O)C/C=C\C(=O)CC(N)=O: 0.6
COC(=O)C/C=C/C(=O)CC(N)=O: 0.0

## C7H12N2SSi (±0.5 kcal/mol)

C[Si](C)(C)c1ncncc1S: 5.0
C[Si](C)(C)c1ccnc(S)n1: 0.0

## C8H14O2S2 (±0.2 kcal/mol)

C=C[C@H](COC)S/C=C\[S@@](C)=O: 2.5
C=C[C@H](COC)S/C=C\[S@](C)=O: 2.1
C=C[C@H](COC)S/C=C/[S@@](C)=O: 0.2
C=C[C@H](COC)S/C=C/[S@](C)=O: 0.0